Conformers (computed, gas phase, atoms numbered as in the SMILES, hydrogens last, machine-learned potential, ±0.4 kJ/mol)

Cc1c(Br)cccc1N[C@](Cl)([C@H]1CC[C@@H]2CCC[C@@H]2C1)S(C)(=O)=O:

conformer: shape | ΔE (kJ/mol)
1: C7-C8-N9-C10 -93°; C8-N9-C10-Cl11 -46°; N9-C10-C12-C13 -60°; N9-C10-S21-C22 -84°; C10 on C12 equatorial; C16 on C15 equatorial; C18 on C19 axial | 0.0
2: C7-C8-N9-C10 52°; C8-N9-C10-Cl11 146°; N9-C10-C12-C13 59°; N9-C10-S21-C22 -40°; C10 on C12 equatorial; C16 on C15 equatorial; C18 on C19 axial | 0.4
3: C7-C8-N9-C10 53°; C8-N9-C10-Cl11 152°; N9-C10-C12-C13 59°; N9-C10-S21-C22 -149°; C10 on C12 equatorial; C16 on C15 equatorial; C18 on C19 axial; hydrogen bond N9-H···O24 2.26 Å | 1.5
4: C7-C8-N9-C10 -35°; C8-N9-C10-Cl11 77°; N9-C10-C12-C13 -23°; N9-C10-S21-C22 70°; C10 on C12 equatorial; C16 on C15 equatorial; C18 on C19 axial; hydrogen bond N9-H···O23 2.22 Å | 14.9
5: C7-C8-N9-C10 -24°; C8-N9-C10-Cl11 -29°; N9-C10-C12-C13 66°; N9-C10-S21-C22 67°; C10 on C12 equatorial; C16 on C15 equatorial; C18 on C19 axial | 15.4

Cc1c(Br)cnc(CN)c1C(F)F:

1: N6-C7-C8-N9 112°; C7-C8-N9-H20 -60°; C7-C10-C11-F12 -115° | 0.0
2: N6-C7-C8-N9 -2°; C7-C8-N9-H20 -58°; C7-C10-C11-F12 -118° | 5.3
3: N6-C7-C8-N9 80°; C7-C8-N9-H20 62°; C7-C10-C11-F12 51° | 7.5
4: N6-C7-C8-N9 -34°; C7-C8-N9-H20 -69°; C7-C10-C11-F12 50° | 8.8

Cc1c(C#C/C=N/O)cnc(C(N)=O)c1Cl:

1: C6-N7-O8-H21 180°; N10-C11-C12-N13 -13°; C11-C12-N13-H23 11° | 0.0
2: C6-N7-O8-H21 -180°; N10-C11-C12-N13 -14°; C11-C12-N13-H23 11° | 0.6

Cc1c(C#COc2ccn[nH]2)ccc(S(C)(=O)=O)c1N(C)C:

1: C5-O6-C7-C8 4°; C13-C14-S15-C16 118°; C14-C19-N20-C21 -96° | 0.0
2: C5-O6-C7-C8 5°; C13-C14-S15-C16 118°; C14-C19-N20-C21 125° | 1.2
3: C5-O6-C7-C8 -3°; C13-C14-S15-C16 118°; C14-C19-N20-C21 125° | 2.0
4: C5-O6-C7-C8 1°; C13-C14-S15-C16 -118°; C14-C19-N20-C21 96° | 2.1
5: C5-O6-C7-C8 -2°; C13-C14-S15-C16 118°; C14-C19-N20-C21 -96° | 2.3